Conformers (calculated, isolated molecules, atoms numbered as in the SMILES, hydrogens last, from a machine-learned potential, ±0.4 kJ/mol)

CCCNC(=O)COc1ccccc1

conformer	shape	energy above the lowest (kJ/mol)
1	C1-C2-C3-N4 -64°; C2-C3-N4-C5 -83°; C3-N4-C5-O6 -9°; N4-C5-C7-O8 -25°; C5-C7-O8-C9 -69°	0.00
2	C1-C2-C3-N4 -62°; C2-C3-N4-C5 -85°; C3-N4-C5-O6 -7°; N4-C5-C7-O8 -23°; C5-C7-O8-C9 -73°	0.15
3	C1-C2-C3-N4 177°; C2-C3-N4-C5 -81°; C3-N4-C5-O6 -7°; N4-C5-C7-O8 -20°; C5-C7-O8-C9 -76°	3.01
4	C1-C2-C3-N4 -63°; C2-C3-N4-C5 -84°; C3-N4-C5-O6 0°; N4-C5-C7-O8 17°; C5-C7-O8-C9 79°	4.59
5	C1-C2-C3-N4 179°; C2-C3-N4-C5 -87°; C3-N4-C5-O6 -2°; N4-C5-C7-O8 -3°; C5-C7-O8-C9 -179°	5.08

NCC(=O)OC(=O)CC(N)=O

conformer	shape	energy above the lowest (kJ/mol)
1	H12-N1-C2-C3 56°; N1-C2-C3-O4 -5°; C2-C3-O5-C6 -87°; C3-O5-C6-O7 3°; O5-C6-C8-C9 -146°; hydrogen bond N10-H···O7 2.03 Å	0.00
2	H12-N1-C2-C3 -60°; N1-C2-C3-O4 -2°; C2-C3-O5-C6 149°; C3-O5-C6-O7 -23°; O5-C6-C8-C9 -164°; hydrogen bond N10-H···O7 2.00 Å	0.44
3	H12-N1-C2-C3 -58°; N1-C2-C3-O4 -2°; C2-C3-O5-C6 153°; C3-O5-C6-O7 164°; O5-C6-C8-C9 -48°	0.98
4	H12-N1-C2-C3 -157°; N1-C2-C3-O4 -150°; C2-C3-O5-C6 46°; C3-O5-C6-O7 25°; O5-C6-C8-C9 -159°; hydrogen bond N10-H···O7 1.99 Å	1.41
5	H12-N1-C2-C3 -156°; N1-C2-C3-O4 -151°; C2-C3-O5-C6 44°; C3-O5-C6-O7 30°; O5-C6-C8-C9 161°; hydrogen bond N10-H···O7 2.00 Å	1.73

CC(=O)N[C@H]1CCCCNc2ncccc21

conformer	shape	energy above the lowest (kJ/mol)
1	C1-C2-N4-C5 -176°; C2-N4-C5-C6 128°	0.00
2	C1-C2-N4-C5 175°; C2-N4-C5-C6 79°	2.53
3	C1-C2-N4-C5 -12°; C2-N4-C5-C6 163°	3.80
4	C1-C2-N4-C5 -175°; C2-N4-C5-C6 83°	8.06

COC(=O)c1sc(S(C)(=O)=O)c(CC=O)c1C#N

conformer	shape	energy above the lowest (kJ/mol)
1	C1-O2-C3-O4 0°; O2-C3-C5-S6 179°; S6-C7-S8-C9 83°; C7-C12-C13-C14 72°; C12-C13-C14-O15 -4°	0.00
2	C1-O2-C3-O4 0°; O2-C3-C5-S6 1°; S6-C7-S8-C9 -84°; C7-C12-C13-C14 -72°; C12-C13-C14-O15 4°	1.41